**Geometry (calculated, isolated molecules, Å, at the energy minimum)**

25
C11H12O2
H -1.2795 -2.2001 0.9680
H 1.5219 0.0605 1.6670
H -1.7847 -0.9569 -1.9280
C 0.0181 -1.3340 -0.1599
O -0.2783 0.0089 0.1272
H -1.7905 3.9541 -1.3373
C 3.5341 -0.6749 3.2950
C -2.4775 0.9299 -2.6853
H -3.0378 0.4710 -3.4878
C 1.1601 -1.7640 0.7070
H 1.4338 -2.8071 0.5982
C -1.7546 0.1152 -1.8157
H -0.4829 2.5167 0.2039
O -1.0945 -2.1731 0.0246
H 3.1743 -2.4975 2.3174
C 2.8914 -1.4560 2.4191
C 1.8076 -0.9799 1.5763
H 3.2661 0.3667 3.4113
C -1.0508 2.0870 -0.6087
C -2.4983 2.3078 -2.5243
C -1.0333 0.7047 -0.7821
H -3.0678 2.9277 -3.2011
H 4.3353 -1.0564 3.9098
C -1.7830 2.8823 -1.4765
H 0.2708 -1.4324 -1.2180
SMILES: C=C/C=C/[C@@H](O)Oc1ccccc1

27
C12H14O
C -1.4063 -0.1617 0.7715
H -1.0882 -2.6460 -0.3402
H 4.1165 -3.1152 0.1658
H -1.3131 0.1798 1.8088
C 1.0912 -0.2411 0.5895
C -0.1338 -0.8783 0.3876
C -0.1459 -2.1438 -0.1843
H -1.7052 0.8343 -1.1690
C -1.7783 2.2782 0.3666
H -1.7086 2.4519 1.4366
H -2.0681 3.2665 -1.5428
H 4.2106 -2.1291 -1.2863
C 3.5670 -2.8040 -0.7232
C -1.6409 1.0315 -0.1036
H 1.1129 0.7492 1.0274
H -3.2976 -0.5806 0.7863
C -2.1457 4.6821 0.0050
H 3.3861 -3.6881 -1.3312
H 3.2183 -0.3492 0.3896
H -2.0881 4.8788 1.0674
C 1.0507 -2.7599 -0.5464
H 1.0257 -3.7467 -0.9909
C 2.2761 -2.1328 -0.3486
H -2.3155 5.5238 -0.6494
C -2.0088 3.4404 -0.4744
C 2.2774 -0.8596 0.2267
O -2.4884 -1.0804 0.6617
SMILES: C=C/C=C/[C@@H](O)c1ccc(C)cc1

27
C12H14O
C 0.0375 -0.5297 -0.5978
H 4.8467 -0.1510 -0.6386
H 4.5713 -0.9815 -2.1707
C -1.4458 -0.3483 -0.3798
H 2.3364 -1.2388 -2.9814
H -1.4970 1.7412 -1.0096
C -3.3703 1.5842 3.1308
C -2.3654 1.6468 0.8961
C -1.7742 1.1018 -0.1792
H -2.6627 -0.1208 2.1531
H -3.6914 1.0484 4.0113
C 0.9092 -0.3367 0.4744
C 2.8176 -0.7967 -0.9432
C -2.8017 0.9511 2.0971
O -2.1328 -0.8504 -1.5224
C 1.9406 -0.9844 -2.0064
H -3.0547 -0.5998 -1.4335
H -3.5220 2.6554 3.1137
H -0.1050 -1.0096 -2.6751
H -2.5407 2.7171 0.8899
C 4.3008 -0.9633 -1.1168
H 4.6418 -1.8969 -0.6679
H 0.5112 -0.0747 1.4474
H -1.7320 -0.9274 0.5013
C 2.2788 -0.4685 0.3033
H 2.9409 -0.3142 1.1460
C 0.5631 -0.8534 -1.8417
SMILES: C=C/C=C\[C@@H](O)c1ccc(C)cc1